Calculated bond dissociation enthalpy by substituent (isolated molecules, 298.15 K, ±0.02 eV)

substituent: molecule; product; bond dissociation enthalpy (eV)
- phenyl: NC(=O)CC(N)Cc1ccccc1; N[CH]CC(N)=O + [CH2]c1ccccc1; 3.129
- ethynyl: C#CCC(N)CC(N)=O; C#C[CH2] + N[CH]CC(N)=O; 3.172
- dimethylamino: CN(C)CC(N)CC(N)=O; [CH2]N(C)C + N[CH]CC(N)=O; 3.247
- methylthio: CSCC(N)CC(N)=O; [CH2]SC + N[CH]CC(N)=O; 3.320
- cyano: N#CCC(N)CC(N)=O; [CH2]C#N + N[CH]CC(N)=O; 3.347
- amino: NCC(N)CC(N)=O; [CH2]N + N[CH]CC(N)=O; 3.368
- acetyl: CC(=O)CC(N)CC(N)=O; [CH2]C(C)=O + N[CH]CC(N)=O; 3.439
- cyclopropyl: NC(=O)CC(N)CC1CC1; N[CH]CC(N)=O + [CH2]C1CC1; 3.498
- tert-butyl: CC(C)(C)CC(N)CC(N)=O; [CH2]C(C)(C)C + N[CH]CC(N)=O; 3.519
- carbamoyl: NC(=O)CC(N)CC(N)=O; [CH2]C(N)=O + N[CH]CC(N)=O; 3.557
- methyl: CCC(N)CC(N)=O; [CH2]C + N[CH]CC(N)=O; 3.577
- isopropyl: CC(C)CC(N)CC(N)=O; [CH2]C(C)C + N[CH]CC(N)=O; 3.593
- ethyl: CCCC(N)CC(N)=O; [CH2]CC + N[CH]CC(N)=O; 3.595
- aminomethyl: NCCC(N)CC(N)=O; [CH2]CN + N[CH]CC(N)=O; 3.615
- bromo: NC(=O)CC(N)CBr; N[CH]CC(N)=O + [CH2]Br; 3.634
- benzyl: NC(=O)CC(N)CCc1ccccc1; N[CH]CC(N)=O + [CH2]Cc1ccccc1; 3.643
- nitro: NC(=O)CC(N)C[N+](=O)[O-]; N[CH]CC(N)=O + [CH2][N+](=O)[O-]; 3.645
- trifluoromethyl: NC(=O)CC(N)CC(F)(F)F; N[CH]CC(N)=O + [CH2]C(F)(F)F; 3.709
- fluoro: NC(=O)CC(N)CF; N[CH]CC(N)=O + [CH2]F; 3.716
- methylsulfonyl: CS(=O)(=O)CC(N)CC(N)=O; [CH2]S(C)(=O)=O + N[CH]CC(N)=O; 3.814

- H: CC(O)F; C[C](O)F + [H]; 4.242
- aminomethyl: NCCC(O)F; NCC[C](O)F + [H]; 4.246
- carbamoyl: NC(=O)CC(O)F; NC(=O)C[C](O)F + [H]; 4.262
- benzyl: OC(F)CCc1ccccc1; O[C](F)CCc1ccccc1 + [H]; 4.263
- carboxymethyl: O=C(O)CCC(O)F; O=C(O)CC[C](O)F + [H]; 4.273
- allyl: C=CCCC(O)F; C=CCC[C](O)F + [H]; 4.273
- fluoromethyl: OC(F)CCF; O[C](F)CCF + [H]; 4.298

- methyl: CCNS(=O)(=O)CC; CCN[S](=O)=O + [CH2]C; 3.219
- H: CCS(=O)(=O)NC; [CH2]C + CN[S](=O)=O; 3.220
- tert-butyl: CCS(=O)(=O)NCC(C)(C)C; [CH2]C + CC(C)(C)CN[S](=O)=O; 3.220
- hydroxymethyl: CCS(=O)(=O)NCCO; [CH2]C + O=[S](=O)NCCO; 3.234
- vinyl: C=CCNS(=O)(=O)CC; C=CCN[S](=O)=O + [CH2]C; 3.237
- acetoxy: CCS(=O)(=O)NCOC(C)=O; [CH2]C + CC(=O)OCN[S](=O)=O; 3.240
- acetyl: CCS(=O)(=O)NCC(C)=O; [CH2]C + CC(=O)CN[S](=O)=O; 3.241
- methoxycarbonyl: CCS(=O)(=O)NCC(=O)OC; [CH2]C + COC(=O)CN[S](=O)=O; 3.250
- formyl: CCS(=O)(=O)NCC=O; [CH2]C + O=CCN[S](=O)=O; 3.253
- amino: CCS(=O)(=O)NCN; [CH2]C + NCN[S](=O)=O; 3.253
- carboxy: CCS(=O)(=O)NCC(=O)O; [CH2]C + O=C(O)CN[S](=O)=O; 3.257
- methylthio: CCS(=O)(=O)NCSC; [CH2]C + CSCN[S](=O)=O; 3.263
- trifluoromethyl: CCS(=O)(=O)NCC(F)(F)F; [CH2]C + O=[S](=O)NCC(F)(F)F; 3.274
- methoxy: CCS(=O)(=O)NCOC; [CH2]C + COCN[S](=O)=O; 3.279
- acetamido: CCS(=O)(=O)NCNC(C)=O; [CH2]C + CC(=O)NCN[S](=O)=O; 3.288
- bromo: CCS(=O)(=O)NCBr; [CH2]C + O=[S](=O)NCBr; 3.311
- fluoro: CCS(=O)(=O)NCF; [CH2]C + O=[S](=O)NCF; 3.322
- cyano: CCS(=O)(=O)NCC#N; [CH2]C + N#CCN[S](=O)=O; 3.326
- nitro: CCS(=O)(=O)NC[N+](=O)[O-]; [CH2]C + O=[N+]([O-])CN[S](=O)=O; 3.331
- hydroxy: CCS(=O)(=O)NCO; [CH2]C + O=[S](=O)NCO; 3.360